Electron affinities of radicals (computed, isolated molecules, 298.15 K, ±0.019 eV)

radical: anion | electron affinity (eV)
- [O]CCCCCF: [O-]CCCCCF | 2.036